**Computed bond lengths and angles (gas phase, atoms numbered as in the SMILES, hydrogens last)**

**OB(O)CO[SiH2]C1CCC1**

bond	length (Å)
O1-B2	1.356
B2-O3	1.358
B2-C4	1.580
C4-O5	1.437
O5-Si6	1.645
Si6-C7	1.851
C7-C8	1.559
C8-C9	1.544
C9-C10	1.544
C10-C7	1.557

angle	value (degrees)
O1-B2-O3	121.0
O1-B2-C4	119.8
O3-B2-C4	119.2
B2-C4-O5	108.4
C4-O5-Si6	120.1
O5-Si6-C7	108.4
Si6-C7-C8	112.3
Si6-C7-C10	114.4
C8-C7-C10	88.0
C7-C8-C9	88.7
C8-C9-C10	89.0
C9-C10-C7	88.8

**CP(C)c1c(COC(F)(F)F)nsc1B(O)O**

bond	length (Å)
C1-P2	1.830
P2-C3	1.831
P2-C4	1.826
C4:C5	1.432
C5-C6	1.495
C6-O7	1.443
O7-C8	1.339
C8-F9	1.334
C8-F10	1.321
C8-F11	1.341
C5:N12	1.322
N12:S13	1.635
S13:C14	1.701
C14-B15	1.574
B15-O16	1.361
B15-O17	1.352
C14:C4	1.390

angle	value (degrees)
C1-P2-C3	101.4
C1-P2-C4	105.2
C3-P2-C4	102.4
P2-C4-C5	131.8
P2-C4-C14	118.6
C5-C4-C14	109.6
C4-C5-C6	128.0
C4-C5-N12	116.1
C6-C5-N12	115.8
C5-C6-O7	108.4
C6-O7-C8	114.7
O7-C8-F9	112.8
O7-C8-F10	108.2
O7-C8-F11	112.3

**CN(Cc1ccncc1)N=O**

bond	length (Å)
C1-N2	1.449
N2-C3	1.444
C3-C4	1.508
C4:C5	1.391
C5:C6	1.389
C6:N7	1.336
N7:C8	1.334
C8:C9	1.391
N2-N10	1.327
N10=O11	1.224
C9:C4	1.389

angle	value (degrees)
C1-N2-C3	122.5
C1-N2-N10	120.4
C3-N2-N10	116.8
N2-C3-C4	112.6
C3-C4-C5	121.1
C3-C4-C9	121.2
C5-C4-C9	117.7
C4-C5-C6	118.9
C5-C6-N7	123.9
C6-N7-C8	116.7
N7-C8-C9	123.8
C8-C9-C4	119.0
N2-N10-O11	114.1

**CC(C)OC(=O)Oc1nnn[nH]1**

bond	length (Å)
C1-C2	1.508
C2-C3	1.511
C2-O4	1.462
O4-C5	1.309
C5=O6	1.202
C5-O7	1.359
O7-C8	1.349
C8:N9	1.304
N9:N10	1.362
N10:N11	1.287
N11:N12	1.348
N12:C8	1.337

angle	value (degrees)
C1-C2-C3	113.4
C1-C2-O4	105.3
C3-C2-O4	109.0
C2-O4-C5	115.8
O4-C5-O6	128.1
O4-C5-O7	106.8
O6-C5-O7	125.1
C5-O7-C8	119.2
O7-C8-N9	121.9
O7-C8-N12	128.0
N9-C8-N12	110.1
C8-N9-N10	104.6
N9-N10-N11	111.5
N10-N11-N12	106.3

**CC(C)/C(=C/P(C)C)C1CC1**

bond	length (Å)
C1-C2	1.521
C2-C3	1.531
C2-C4	1.513
C4=C5	1.342
C5-P6	1.819
P6-C7	1.843
P6-C8	1.840
C4-C9	1.499
C9-C10	1.506
C10-C11	1.504
C11-C9	1.500

angle	value (degrees)
C1-C2-C3	110.2
C1-C2-C4	114.6
C3-C2-C4	109.7
C2-C4-C5	123.0
C2-C4-C9	115.6
C5-C4-C9	121.3
C4-C5-P6	125.2
C5-P6-C7	98.7
C5-P6-C8	97.7
C7-P6-C8	98.0
C4-C9-C10	120.9
C4-C9-C11	121.0
C10-C9-C11	60.0
C9-C10-C11	59.8